**Bond dissociation enthalpies, calculated (isolated molecules, 298.15 K, machine-learned potential, ±0.5 kcal/mol)**

N#Cc1ccc(S)nn1:

bond	radicals formed	bond dissociation enthalpy (kcal/mol)
C-C	[C]#N + Sc1cc[c]nn1	126.3
C-H	N#Cc1[c]cc(S)nn1 + [H]	113.1
C-H	N#Cc1c[c]c(S)nn1 + [H]	112.3
S-H	N#Cc1ccc([S])nn1 + [H]	88.5
C-S	N#Cc1cc[c]nn1 + [SH]	87.3

CCN[N+](=O)[O-]:

bond	radicals formed	bond dissociation enthalpy (kcal/mol)
C-H	[CH2]CN[N+](=O)[O-] + [H]	102.7
N-H	CC[N][N+](=O)[O-] + [H]	100.1
C-H	C[CH]N[N+](=O)[O-] + [H]	93.8
C-N	[CH2]C + [NH][N+](=O)[O-]	91.1
C-C	[CH3] + [CH2]N[N+](=O)[O-]	84.7
N-N	CC[NH] + O=[N+][O-]	50.9

C=COB(O)N1CC1:

bond	radicals formed	bond dissociation enthalpy (kcal/mol)
B-O	C=CO[B]N1CC1 + [OH]	146.8
O-H	C=COB([O])N1CC1 + [H]	115.8
C-H	[CH]=COB(O)N1CC1 + [H]	114.3
B-N	C=CO[B]O + C1C[N]1	113.9
B-O	C=C[O] + O[B]N1CC1	113.2
C-H	C=[C]OB(O)N1CC1 + [H]	109.0
C-O	[CH]=C + [O]B(O)N1CC1	106.5
C-H	C=COB(O)N1[CH]C1 + [H]	104.6

COCC=CCC(N)=O:

bond	radicals formed	bond dissociation enthalpy (kcal/mol)
N-H	COCC=CCC([NH])=O + [H]	113.9
C-H	COC[C]=CCC(N)=O + [H]	109.5
C-H	COCC=[C]CC(N)=O + [H]	108.8
C-N	COCC=CC[C]=O + [NH2]	100.1
C-C	[CH]=CCOC + [CH2]C(N)=O	99.2
C-C	[CH2]OC + [CH]=CCC(N)=O	99.0
C-H	[CH2]OCC=CCC(N)=O + [H]	97.1
C-O	[CH3] + NC(=O)CC=CC[O]	84.9
C-H	COCC=C[CH]C(N)=O + [H]	83.4
C-H	CO[CH]C=CCC(N)=O + [H]	81.3
C-C	[CH2]C=CCOC + N[C]=O	74.1
C-O	C[O] + [CH2]C=CCC(N)=O	71.4

Cc1cnnnc1:

bond	radicals formed	bond dissociation enthalpy (kcal/mol)
C-H	Cc1[c]nnnc1 + [H]	106.5
C-C	[CH3] + [c]1cnnnc1	103.4
C-H	[CH2]c1cnnnc1 + [H]	90.5

CCC(Cl)CF:

bond	radicals formed	bond dissociation enthalpy (kcal/mol)
C-F	[CH2]C(Cl)CC + [F]	111.8
C-H	[CH2]CC(Cl)CF + [H]	102.1
C-H	CCC(Cl)[CH]F + [H]	99.5
C-H	C[CH]C(Cl)CF + [H]	98.3
C-H	CC[C](Cl)CF + [H]	97.1
C-C	[CH3] + [CH2]C(Cl)CF	91.2
C-C	CC[CH]Cl + [CH2]F	90.0
C-C	[CH2]C + FC[CH]Cl	89.0
C-Cl	CC[CH]CF + [Cl]	85.3

C#CCN=CCC(=O)O:

bond	radicals formed	bond dissociation enthalpy (kcal/mol)
C-H	[C]#CCN=CCC(=O)O + [H]	133.9
C-C	[C]#C + [CH2]N=CCC(=O)O	111.3
O-H	C#CCN=CCC([O])=O + [H]	111.1
C-O	C#CCN=CC[C]=O + [OH]	110.0
C-H	C#CCN=[C]CC(=O)O + [H]	98.9
C-C	[CH]=NCC#C + [CH2]C(=O)O	86.8
C-H	C#CCN=C[CH]C(=O)O + [H]	86.7
C-C	C#CCN=C[CH2] + O=[C]O	81.7
C-H	C#C[CH]N=CCC(=O)O + [H]	80.5
C-N	C#C[CH2] + [N]=CCC(=O)O	62.9